Bonds broken and formed (computed, gas phase, 298.15 K, bond dissociation enthalpies in kJ/mol, from a machine-learned potential, ±1.8 kJ/mol)

Oc1ccn[nH]1 + hydrogen fluoride, F → Oc1cc(F)n[nH]1 + hydrogen, [H][H]; broken C-H in Oc1ccn[nH]1 487.8, F-H in hydrogen fluoride, F 570.3; formed C-F in Oc1cc(F)n[nH]1 541.2, H-H in hydrogen, [H][H] 435.4; ΔH 1058.1 - 976.6 = 81.5 kJ/mol